## Reaction thermochemistry (computed, isolated molecules, 298.15 K, ±3 kJ/mol)

{"reaction": "CCc1cnccc1OC(F)(F)F + nitric acid (O[N+](=O)[O-]) = CCc1c(OC(F)(F)F)ccnc1[N+](=O)[O-] + water (O)", "type": "nitration of the aromatic ring with nitric acid", "delta_h_kj_per_mol": -110, "delta_g_kj_per_mol": -103, "log10_k": 18.0}
{"reaction": "CCc1cnccc1OC(F)(F)F + chlorine (ClCl) = CC(Cl)c1cnccc1OC(F)(F)F + hydrogen chloride (Cl)", "type": "chlorination of a saturated carbon", "delta_h_kj_per_mol": -116, "delta_g_kj_per_mol": -112, "log10_k": 19.7}
{"reaction": "CCc1cnccc1OC(F)(F)F + methane (C) = ethane (CC) + Cc1cnccc1OC(F)(F)F", "type": "exchange of groups with methane", "delta_h_kj_per_mol": 10, "delta_g_kj_per_mol": 6, "log10_k": -1.0}
{"reaction": "CCc1cnccc1OC(F)(F)F + chlorine (ClCl) = CCc1cncc(Cl)c1OC(F)(F)F + hydrogen chloride (Cl)", "type": "chlorination of the aromatic ring", "delta_h_kj_per_mol": -103, "delta_g_kj_per_mol": -100, "log10_k": 17.5}
{"reaction": "CCc1cnccc1OC(F)(F)F + chlorine (ClCl) = CCc1c(OC(F)(F)F)ccnc1Cl + hydrogen chloride (Cl)", "type": "chlorination of the aromatic ring", "delta_h_kj_per_mol": -126, "delta_g_kj_per_mol": -123, "log10_k": 21.6}
{"reaction": "CCc1cnccc1OC(F)(F)F + chlorine (ClCl) = FC(F)(F)Oc1ccncc1CCCl + hydrogen chloride (Cl)", "type": "chlorination of a saturated carbon", "delta_h_kj_per_mol": -118, "delta_g_kj_per_mol": -115, "log10_k": 20.1}
{"reaction": "CCc1cnccc1OC(F)(F)F + nitric acid (O[N+](=O)[O-]) = CCc1cncc([N+](=O)[O-])c1OC(F)(F)F + water (O)", "type": "nitration of the aromatic ring with nitric acid", "delta_h_kj_per_mol": -86, "delta_g_kj_per_mol": -80, "log10_k": 14.0}